**Bonds broken and formed (calculated, isolated molecules, 298.15 K, bond dissociation enthalpies in kJ/mol, ±2 kJ/mol)**

CC(=O)OC1CC(=O)N(N(C)C)C1 + C (methane) -> CC(=O)OC1CC(=O)N(C)C1 + CNC (dimethylamine): ΔH -56.6 kJ/mol
  broken: N-N in CC(=O)OC1CC(=O)N(N(C)C)C1 292.7, C-H in C (methane) 438.0
  formed: N-C in CC(=O)OC1CC(=O)N(C)C1 394.7, N-H in CNC (dimethylamine) 392.6

CC(=O)OC1CC(=O)N(N)C1 + [H][H] (hydrogen) -> CC(=O)OC1CNC(=O)C1 + N (ammonia): ΔH -148.5 kJ/mol
  broken: N-N in CC(=O)OC1CC(=O)N(N)C1 317.9, H-H in [H][H] (hydrogen) 435.4
  formed: N-H in CC(=O)OC1CNC(=O)C1 453.2, N-H in N (ammonia) 448.6